# Calculated bond strengths (gas phase, 298.15 K, ±2 kJ/mol)

## Fc1ccc(C2C=N2)cc1

bond,radicals formed,bond dissociation enthalpy (kJ/mol)
C-H,Fc1ccc(C2[C]=N2)cc1 + [H],396
C-H,Fc1ccc([C]2C=N2)cc1 + [H],406
C-C,Fc1cc[c]cc1 + [CH]1C=N1,459
C-H,Fc1c[c]c(C2C=N2)cc1 + [H],474
C-H,Fc1[c]cc(C2C=N2)cc1 + [H],482
C-F,[F] + [c]1ccc(C2C=N2)cc1,530

## c1noc2c1CC1CCCCCCC1O2

bond,radicals formed,bond dissociation enthalpy (kJ/mol)
C-H,[CH]1c2cnoc2OC2CCCCCCC12 + [H],379
C-H,c1noc2c1CC1CCCCCC[C]1O2 + [H],395
C-H,[CH]1CCCC2Cc3cnoc3OC2CC1 + [H],395
C-H,c1noc2c1C[C]1CCCCCCC1O2 + [H],396
C-H,[CH]1CCCCCC2Oc3oncc3CC12 + [H],397
C-H,[CH]1CCCCC2Cc3cnoc3OC2C1 + [H],398
C-H,[CH]1CCCC2Oc3oncc3CC2CC1 + [H],400
C-H,[CH]1CCCCC2Oc3oncc3CC2C1 + [H],402
C-H,[CH]1CCCCCC2Cc3cnoc3OC12 + [H],409
C-H,[c]1noc2c1CC1CCCCCCC1O2 + [H],483